# Electron affinities of radicals, computed (gas phase, 298.15 K, ±0.7 kcal/mol)

radical: anion; electron affinity (kcal/mol)
CC(C)N1CC[N]C1: CC(C)N1CC[N-]C1; 17.4
CC(C)N1CSCC1(C=CC(C)(C)CC[O])Oc1nncc(Cl)n1: CC(C)N1CSCC1(C=CC(C)(C)CC[O-])Oc1nncc(Cl)n1; 60.2
CC(C)N1CCOC1Nc1nc2csnc2nc1C=N[O]: CC(C)N1CCOC1Nc1nc2csnc2nc1C=N[O-]; 67.0
CC(C)N1CCOC1[N]c1nc2csnc2nc1C=NO: CC(C)N1CCOC1[N-]c1nc2csnc2nc1C=NO; 74.9